A molecule relaxed and distorted, calculated positions (Å). Atoms in the order of the SMILES, hydrogens last

COC(=O)/C=C/C=N/CC(=O)O

7.4 kcal/mol higher:
Positions:
C1 0.011 4.291 -1.200
O2 -0.054 2.865 -0.870
C3 -1.175 2.286 -1.260
O4 -2.082 2.862 -1.841
C5 -1.228 0.843 -1.004
C6 -0.237 0.219 -0.329
C7 -0.276 -1.227 -0.083
N8 0.691 -1.804 0.560
C9 0.473 -3.248 0.832
C10 1.095 -3.614 2.195
O11 0.882 -4.675 2.666
O12 1.904 -2.672 2.717
H13 1.003 4.612 -0.828
H14 -0.104 4.425 -2.294
H15 -0.779 4.836 -0.674
H16 -2.100 0.346 -1.219
H17 0.715 0.739 -0.022
H18 -1.216 -1.763 -0.367
H19 -0.547 -3.578 0.778
H20 1.049 -3.775 0.090
H21 1.885 -1.924 2.111

Relaxed:
Positions:
C1 0.015 4.292 -1.189
O2 -0.040 2.892 -0.888
C3 -1.173 2.289 -1.273
O4 -2.084 2.856 -1.825
C5 -1.197 0.846 -0.950
C6 -0.200 0.199 -0.332
C7 -0.287 -1.222 -0.040
N8 0.665 -1.829 0.549
C9 0.508 -3.245 0.813
C10 1.088 -3.613 2.171
O11 0.872 -4.667 2.698
O12 1.881 -2.681 2.714
H13 0.987 4.623 -0.842
H14 -0.089 4.451 -2.259
H15 -0.780 4.819 -0.670
H16 -2.101 0.337 -1.254
H17 0.701 0.716 -0.031
H18 -1.200 -1.743 -0.345
H19 -0.525 -3.594 0.770
H20 1.088 -3.804 0.075
H21 1.873 -1.920 2.110